## Calculated deprotonation enthalpies (gas phase, 298.15 K, machine-learned potential, ±2 kJ/mol)

### C#CC1(C(=O)NC(C(N)=O)(c2ncncn2)N(C)C)CC(F)CS1

ion formed: atom | deprotonation enthalpy (kJ/mol)
- C#CC1(C(=O)[N-]C(C(N)=O)(c2ncncn2)N(C)C)CC(F)CS1: N | 1431
- C#CC1(C(=O)NC(C([NH-])=O)(c2ncncn2)N(C)C)CC(F)CS1: N | 1434
- [C-]#CC1(C(=O)NC(C(N)=O)(c2ncncn2)N(C)C)CC(F)CS1: C | 1506

### O=[N+]([O-])C1CCCC(C2CC2)O1

- O=[N+]([O-])[C-]1CCCC(C2CC2)O1: C | 1504

### C1CC2NCOCC2CO1

- C1CC2[N-]COCC2CO1: N | 1578

### C=CCc1cc(CC#N)[nH]n1

- C=CCc1cc(CC#N)[n-]n1: N | 1429
- C=CCc1cc([CH-]C#N)[nH]n1: C | 1449

### COC(=O)c1oc(N)cc1SC

- COC(=O)c1oc([NH-])cc1SC: N | 1440

### O=Cc1nn[nH]c1Cl

- O=Cc1nn[n-]c1Cl: N | 1337

### CN(C)CC(O)(C#N)c1ccc(N)cc1

- CN(C)CC([O-])(C#N)c1ccc(N)cc1: O | 1481
- CN(C)CC(O)(C#N)c1ccc([NH-])cc1: N | 1494

### CSc1cc(C=O)nc(C(N)=O)n1

- CSc1cc(C=O)nc(C([NH-])=O)n1: N | 1483

### NC(=O)C1CCC(S(=O)(=O)NC2Cc3nonc32)O1

- NC(=O)C1CCC(S(=O)(=O)[N-]C2Cc3nonc32)O1: N | 1347
- [NH-]C(=O)C1CCC(S(=O)(=O)NC2Cc3nonc32)O1: N | 1393
- NC(=O)[C-]1CCC(S(=O)(=O)NC2Cc3nonc32)O1: C | 1486
- NC(=O)C1CC[C-](S(=O)(=O)NC2Cc3nonc32)O1: C | 1487

### O=C(O)CC(=O)Nc1cccc(O)c1

- O=C([O-])CC(=O)Nc1cccc(O)c1: O | 1356
- O=C(O)CC(=O)[N-]c1cccc(O)c1: N | 1376
- O=C(O)[CH-]C(=O)Nc1cccc(O)c1: C | 1391
- O=C(O)CC(=O)Nc1cccc([O-])c1: O | 1413